Proton affinities of NC(=O)C1COCO1 (computed, gas phase, 298.15 K, ±0.5 kcal/mol)

| ion formed | atom | proton affinity (kcal/mol) |
| --- | --- | --- |
| NC(=[OH+])C1COCO1 | O | 207.8 |